Conformers, computed (isolated molecules, atoms numbered as in the SMILES, hydrogens last, machine-learned potential, ±0.004 eV)

NC[C@@H]([SiH3])C[N+](=O)[O-]:

conformer,shape,relative energy (eV)
1,H9-N1-C2-C3 -82°; N1-C2-C3-Si4 -58°; C2-C3-C5-N6 54°; C3-C5-N6-O7 -100°,0.000
2,H9-N1-C2-C3 -172°; N1-C2-C3-Si4 48°; C2-C3-C5-N6 58°; C3-C5-N6-O7 -116°,0.024
3,H9-N1-C2-C3 -65°; N1-C2-C3-Si4 -173°; C2-C3-C5-N6 78°; C3-C5-N6-O7 31°,0.052
4,H9-N1-C2-C3 -69°; N1-C2-C3-Si4 -71°; C2-C3-C5-N6 55°; C3-C5-N6-O7 -103°,0.076
5,H9-N1-C2-C3 69°; N1-C2-C3-Si4 176°; C2-C3-C5-N6 -60°; C3-C5-N6-O7 107°,0.077

18
NC[C@@H]([SiH3])C[N+](=O)[O-] conformer 1, 0.000 eV
N -1.336 1.339 0.067
C -1.255 -0.102 0.299
C 0.063 -0.643 -0.258
Si 0.195 -0.246 -2.103
C 1.276 -0.069 0.462
N 1.138 -0.285 1.936
O 0.745 0.662 2.606
O 1.371 -1.402 2.367
H -0.823 1.835 0.785
H -2.293 1.655 0.132
H -1.363 -0.377 1.355
H -2.074 -0.579 -0.238
H 0.080 -1.730 -0.135
H -1.143 -0.344 -2.714
H 1.090 -1.240 -2.734
H 0.773 1.090 -2.326
H 2.195 -0.570 0.168
H 1.362 1.005 0.329

18
NC[C@@H]([SiH3])C[N+](=O)[O-] conformer 2, 0.024 eV
N -0.402 1.438 1.684
C 0.106 0.167 1.176
C -0.297 0.029 -0.291
Si 0.105 1.636 -1.205
C 0.375 -1.159 -0.951
N 0.032 -2.424 -0.217
O 0.941 -3.035 0.323
O -1.146 -2.746 -0.194
H -0.043 1.625 2.610
H -1.411 1.406 1.764
H -0.232 -0.703 1.750
H 1.196 0.193 1.243
H -1.378 -0.126 -0.352
H -0.945 2.651 -1.036
H 1.416 2.144 -0.759
H 0.200 1.309 -2.648
H 1.460 -1.098 -0.929
H 0.023 -1.309 -1.968

18
NC[C@@H]([SiH3])C[N+](=O)[O-] conformer 3, 0.052 eV
N 1.578 -0.207 -1.327
C 0.256 0.404 -1.254
C -0.253 0.431 0.188
Si -2.041 1.012 0.253
C -0.110 -0.918 0.862
N 1.295 -1.219 1.320
O 2.004 -0.283 1.657
O 1.605 -2.394 1.386
H 2.263 0.358 -0.842
H 1.880 -0.294 -2.288
H 0.212 1.422 -1.660
H -0.415 -0.209 -1.860
H 0.331 1.152 0.767
H -2.159 2.327 -0.405
H -2.904 0.040 -0.451
H -2.479 1.114 1.658
H -0.374 -1.747 0.212
H -0.689 -0.989 1.784

18
NC[C@@H]([SiH3])C[N+](=O)[O-] conformer 4, 0.076 eV
N 1.110 -1.157 -1.291
C 1.030 0.229 -0.865
C -0.183 0.627 0.006
Si -1.795 0.632 -0.971
C -0.318 -0.241 1.247
N 0.962 -0.208 2.024
O 1.702 -1.178 1.935
O 1.203 0.807 2.657
H 1.297 -1.768 -0.508
H 0.264 -1.470 -1.744
H 1.948 0.453 -0.318
H 1.042 0.868 -1.750
H -0.034 1.660 0.338
H -1.679 1.610 -2.068
H -2.914 0.998 -0.081
H -2.063 -0.706 -1.538
H -1.086 0.130 1.921
H -0.488 -1.287 1.008

NC[C@@H]([SiH3])Cc1ccc(C(F)(F)F)cc1:

conformer,shape,relative energy (eV)
1,H16-N1-C2-C3 178°; N1-C2-C3-Si4 176°; C2-C3-C5-C6 -63°; C3-C5-C6-C7 87°; C8-C9-C10-F11 -149°,0.000
2,H16-N1-C2-C3 -174°; N1-C2-C3-Si4 -68°; C2-C3-C5-C6 59°; C3-C5-C6-C7 81°; C8-C9-C10-F11 -33°,0.004
3,H16-N1-C2-C3 -174°; N1-C2-C3-Si4 48°; C2-C3-C5-C6 63°; C3-C5-C6-C7 74°; C8-C9-C10-F11 150°,0.007
4,H16-N1-C2-C3 -73°; N1-C2-C3-Si4 171°; C2-C3-C5-C6 170°; C3-C5-C6-C7 108°; C8-C9-C10-F11 -147°,0.033
5,H16-N1-C2-C3 62°; N1-C2-C3-Si4 173°; C2-C3-C5-C6 178°; C3-C5-C6-C7 104°; C8-C9-C10-F11 94°,0.054

NCC[C@@H](CN)C(F)(F)F:

conformer,shape,relative energy (eV)
1,H11-N1-C2-C3 -175°; N1-C2-C3-C4 55°; C2-C3-C4-C5 56°; C3-C4-C5-N6 48°; C4-C5-N6-H20 69°,0.000
2,H11-N1-C2-C3 -173°; N1-C2-C3-C4 65°; C2-C3-C4-C5 81°; C3-C4-C5-N6 -157°; C4-C5-N6-H20 173°,0.061
3,H11-N1-C2-C3 -170°; N1-C2-C3-C4 84°; C2-C3-C4-C5 -49°; C3-C4-C5-N6 -60°; C4-C5-N6-H20 -157°; hydrogen bond N6-H···N1 2.28 Å,0.061
4,H11-N1-C2-C3 180°; N1-C2-C3-C4 173°; C2-C3-C4-C5 57°; C3-C4-C5-N6 47°; C4-C5-N6-H20 -173°,0.070
5,H11-N1-C2-C3 59°; N1-C2-C3-C4 -178°; C2-C3-C4-C5 80°; C3-C4-C5-N6 -156°; C4-C5-N6-H20 172°,0.088

NCC[C@@H](CN)c1ccc([N+](=O)[O-])cc1:

conformer,shape,relative energy (eV)
1,H16-N1-C2-C3 79°; N1-C2-C3-C4 -59°; C2-C3-C4-C5 180°; C3-C4-C5-N6 -176°; C4-C5-N6-H25 61°,0.000
2,H16-N1-C2-C3 -176°; N1-C2-C3-C4 56°; C2-C3-C4-C5 61°; C3-C4-C5-N6 180°; C4-C5-N6-H25 61°,0.024
3,H16-N1-C2-C3 172°; N1-C2-C3-C4 -61°; C2-C3-C4-C5 171°; C3-C4-C5-N6 63°; C4-C5-N6-H25 -60°,0.026
4,H16-N1-C2-C3 -57°; N1-C2-C3-C4 175°; C2-C3-C4-C5 68°; C3-C4-C5-N6 -175°; C4-C5-N6-H25 -67°,0.044
5,H16-N1-C2-C3 -66°; N1-C2-C3-C4 -175°; C2-C3-C4-C5 176°; C3-C4-C5-N6 -63°; C4-C5-N6-H25 -59°,0.046

C#C[C@@H](C)CO:

conformer,shape,relative energy (eV)
1,C2-C3-C5-O6 59°; C3-C5-O6-H14 -57°,0.000
2,C2-C3-C5-O6 -60°; C3-C5-O6-H14 59°,0.012
3,C2-C3-C5-O6 175°; C3-C5-O6-H14 -180°,0.055
4,C2-C3-C5-O6 66°; C3-C5-O6-H14 -170°,0.108
5,C2-C3-C5-O6 59°; C3-C5-O6-H14 60°,0.110

14
C#C[C@@H](C)CO conformer 1, 0.000 eV
C -2.107 -1.107 0.602
C -1.080 -0.712 0.109
C 0.191 -0.210 -0.421
C -0.026 0.942 -1.400
C 1.082 0.227 0.742
O 1.344 -0.819 1.651
H -3.022 -1.460 1.010
H 0.693 -1.035 -0.931
H -0.507 1.781 -0.900
H 0.929 1.277 -1.801
H -0.660 0.632 -2.228
H 0.618 1.082 1.244
H 2.049 0.543 0.352
H 0.497 -1.142 1.971

14
C#C[C@@H](C)CO conformer 2, 0.012 eV
C -2.152 0.267 1.188
C -0.992 0.298 0.860
C 0.392 0.306 0.378
C 1.043 -1.066 0.549
C 0.411 0.763 -1.084
O -0.345 -0.084 -1.923
H -3.165 0.244 1.506
H 0.950 1.046 0.959
H 1.012 -1.382 1.589
H 0.523 -1.805 -0.056
H 2.083 -1.024 0.227
H 0.055 1.795 -1.147
H 1.433 0.726 -1.456
H -1.247 -0.084 -1.591

14
C#C[C@@H](C)CO conformer 3, 0.055 eV
C 0.929 -2.201 -1.273
C 0.673 -1.107 -0.835
C 0.332 0.205 -0.282
C -0.925 0.774 -0.939
C 0.170 0.083 1.228
O -0.048 1.389 1.738
H 1.163 -3.157 -1.669
H 1.168 0.884 -0.464
H -0.782 0.876 -2.012
H -1.771 0.108 -0.769
H -1.154 1.748 -0.515
H -0.679 -0.572 1.447
H 1.071 -0.360 1.657
H -0.147 1.330 2.689

14
C#C[C@@H](C)CO conformer 4, 0.108 eV
C -2.240 -1.108 -0.558
C -1.281 -0.397 -0.392
C -0.121 0.459 -0.135
C -0.189 1.058 1.270
C 1.175 -0.315 -0.317
O 1.295 -0.672 -1.681
H -3.082 -1.733 -0.720
H -0.122 1.265 -0.873
H 0.646 1.738 1.434
H -0.148 0.269 2.021
H -1.117 1.606 1.409
H 1.158 -1.200 0.325
H 2.009 0.323 -0.008
H 2.017 -1.293 -1.774

C#C[C@@H](CO)CBr:

conformer,shape,relative energy (eV)
1,C2-C3-C4-O5 59°; C3-C4-O5-H12 -63°; C2-C3-C6-Br7 170°,0.000
2,C2-C3-C4-O5 -59°; C3-C4-O5-H12 59°; C2-C3-C6-Br7 173°,0.030
3,C2-C3-C4-O5 176°; C3-C4-O5-H12 -87°; C2-C3-C6-Br7 -71°,0.038
4,C2-C3-C4-O5 60°; C3-C4-O5-H12 -61°; C2-C3-C6-Br7 65°,0.043
5,C2-C3-C4-O5 72°; C3-C4-O5-H12 86°; C2-C3-C6-Br7 -179°,0.067

14
C#C[C@@H](CO)CBr conformer 1, 0.000 eV
C 0.800 2.385 0.097
C 0.202 1.349 0.249
C -0.474 0.054 0.374
C -0.778 -0.498 -1.023
O 0.395 -0.671 -1.789
C 0.417 -0.882 1.183
Br -0.532 -2.509 1.662
H 1.310 3.310 -0.014
H -1.419 0.195 0.903
H -1.485 0.169 -1.522
H -1.232 -1.481 -0.929
H 0.791 0.195 -1.917
H 0.723 -0.430 2.119
H 1.283 -1.187 0.607

14
C#C[C@@H](CO)CBr conformer 2, 0.030 eV
C -1.638 0.959 -1.617
C -0.944 0.287 -0.895
C -0.067 -0.476 -0.004
C 1.320 0.174 0.021
O 1.903 0.222 -1.261
C -0.709 -0.524 1.377
Br 0.264 -1.702 2.579
H -2.263 1.534 -2.255
H 0.035 -1.491 -0.391
H 1.985 -0.420 0.643
H 1.234 1.173 0.460
H 1.316 0.725 -1.832
H -1.718 -0.916 1.328
H -0.718 0.456 1.846

14
C#C[C@@H](CO)CBr conformer 3, 0.038 eV
C 0.664 2.634 -0.150
C 0.361 1.483 -0.341
C 0.014 0.078 -0.540
C 1.029 -0.817 0.182
O 0.680 -2.184 0.089
C -1.425 -0.225 -0.147
Br -1.710 -0.149 1.779
H 0.924 3.650 0.013
H 0.074 -0.150 -1.609
H 1.113 -0.499 1.221
H 2.001 -0.697 -0.291
H 0.083 -2.384 0.813
H -1.695 -1.232 -0.443
H -2.114 0.494 -0.577

14
C#C[C@@H](CO)CBr conformer 4, 0.043 eV
C -1.535 0.304 -1.897
C -1.004 -0.036 -0.870
C -0.266 -0.427 0.332
C 1.161 -0.834 -0.062
O 1.866 0.216 -0.687
C -0.218 0.697 1.357
Br -1.985 1.117 2.042
H -2.039 0.600 -2.784
H -0.753 -1.295 0.782
H 1.112 -1.718 -0.703
H 1.724 -1.090 0.834
H 1.386 0.450 -1.487
H 0.375 0.405 2.217
H 0.175 1.611 0.927